# Heats of reaction (calculated, gas phase, 298.15 K, ±0.03 eV)

reaction: type | ΔH (eV)
Cc1ccc(C=C=CCCF)cc1 + Br -> Cc1ccc(CC(Br)=CCCF)cc1: addition of hydrogen bromide to the C=C bond | -1.112
Cc1ccc(C=C=CCCF)cc1 + Cl -> Cc1ccc(C=C(Cl)CCCF)cc1: addition of hydrogen chloride to the C=C bond | -1.117
Cc1ccc(C=C=CCCF)cc1 + BrBr -> Cc1ccc(C=C(Br)C(Br)CCF)cc1: addition of bromine to the C=C bond | -1.638
Cc1ccc(C=C=CCCF)cc1 + O -> Cc1ccc(CC(O)=CCCF)cc1: addition of water to the C=C bond | -1.022
Cc1ccc(C=C=CCCF)cc1 + O -> Cc1ccc(C=CC(O)CCF)cc1: addition of water to the C=C bond | -0.937
Cc1ccc(C=C=CCCF)cc1 + BrBr -> Cc1ccc(C(Br)C(Br)=CCCF)cc1: addition of bromine to the C=C bond | -1.532
Cc1ccc(C=C=CCCF)cc1 + ClCl -> Cc1ccc(C=C=CCC(F)Cl)cc1 + Cl: chlorination of a saturated carbon | -1.362
Cc1ccc(C=C=CCCF)cc1 + ClCl -> Cc1ccc(C=C=CCCF)cc1Cl + Cl: chlorination of the aromatic ring | -1.312
COCNS(=O)(=O)c1cccc(C(F)(F)F)c1 + O[N+](=O)[O-] -> COCNS(=O)(=O)c1ccc([N+](=O)[O-])c(C(F)(F)F)c1 + O: nitration of the aromatic ring with nitric acid | -0.884
COCNS(=O)(=O)c1cccc(C(F)(F)F)c1 + ClCl -> O=S(=O)(NCOCCl)c1cccc(C(F)(F)F)c1 + Cl: chlorination of a saturated carbon | -1.352
COCNS(=O)(=O)c1cccc(C(F)(F)F)c1 + ClCl -> COCNS(=O)(=O)c1ccc(Cl)c(C(F)(F)F)c1 + Cl: chlorination of the aromatic ring | -1.101
COCNS(=O)(=O)c1cccc(C(F)(F)F)c1 + ClCl -> COCNS(=O)(=O)c1cc(Cl)cc(C(F)(F)F)c1 + Cl: chlorination of the aromatic ring | -1.195
COCNS(=O)(=O)c1cccc(C(F)(F)F)c1 + ClCl -> COC(Cl)NS(=O)(=O)c1cccc(C(F)(F)F)c1 + Cl: chlorination of a saturated carbon | -1.368
COCNS(=O)(=O)c1cccc(C(F)(F)F)c1 + C -> COCNS(=O)(=O)c1cccc(C)c1 + FC(F)F: exchange of groups with methane | 0.150
COCNS(=O)(=O)c1cccc(C(F)(F)F)c1 + O[N+](=O)[O-] -> COCNS(=O)(=O)c1cc([N+](=O)[O-])cc(C(F)(F)F)c1 + O: nitration of the aromatic ring with nitric acid | -1.175
C#CC1(S)CC(F)CO1 + ClCl -> C#CC1(S)CC(F)C(Cl)O1 + Cl: chlorination of a saturated carbon | -1.356
C#CC1(S)CC(F)CO1 + [H][H] -> C=CC1(S)CC(F)CO1: hydrogenation of the C#C bond to C=C | -1.966
C#CC1(S)CC(F)CO1 + C -> C#C + CC1(S)CC(F)CO1: exchange of groups with methane | 0.039
C#CC1(S)CC(F)CO1 + ClCl -> C#CC1(S)OCC(F)C1Cl + Cl: chlorination of a saturated carbon | -1.072
CP(C)Cc1ccccc1 + ClCl -> CP(C)C(Cl)c1ccccc1 + Cl: chlorination of a saturated carbon | -1.223
CP(C)Cc1ccccc1 + ClCl -> CP(C)Cc1ccc(Cl)cc1 + Cl: chlorination of the aromatic ring | -1.277
CP(C)Cc1ccccc1 + ClCl -> CP(CCl)Cc1ccccc1 + Cl: chlorination of a saturated carbon | -1.213
CP(C)Cc1ccccc1 + O[N+](=O)[O-] -> CP(C)Cc1cccc([N+](=O)[O-])c1 + O: nitration of the aromatic ring with nitric acid | -1.338
CP(C)Cc1ccccc1 + ClCl -> CP(C)Cc1cccc(Cl)c1 + Cl: chlorination of the aromatic ring | -1.288
CP(C)Cc1ccccc1 + O[N+](=O)[O-] -> CP(C)Cc1ccccc1[N+](=O)[O-] + O: nitration of the aromatic ring with nitric acid | -1.227
CP(C)Cc1ccccc1 + C -> CP(C)C + Cc1ccccc1: exchange of groups with methane | 0.136
CC(=O)Oc1ccc2cc(Br)oc2c1 + Cl -> CC(=O)Oc1ccc2cc(Cl)oc2c1 + Br: exchange of bromine for chlorine | 0.027
CC(=O)Oc1ccc2cc(Br)oc2c1 + ClCl -> CC(=O)Oc1ccc2c(Cl)c(Br)oc2c1 + Cl: chlorination of the aromatic ring | -1.124
CC(=O)Oc1ccc2cc(Br)oc2c1 + O[N+](=O)[O-] -> CC(=O)Oc1cc2oc(Br)cc2cc1[N+](=O)[O-] + O: nitration of the aromatic ring with nitric acid | -1.139
CC(=O)Oc1ccc2cc(Br)oc2c1 + ClCl -> CC(=O)Oc1cc(Cl)c2cc(Br)oc2c1 + Cl: chlorination of the aromatic ring | -1.247
CC(=O)Oc1ccc2cc(Br)oc2c1 + ClCl -> O=C(CCl)Oc1ccc2cc(Br)oc2c1 + Cl: chlorination of a saturated carbon | -0.981
CC(=O)Oc1ccc2cc(Br)oc2c1 + O[N+](=O)[O-] -> CC(=O)Oc1cc([N+](=O)[O-])c2cc(Br)oc2c1 + O: nitration of the aromatic ring with nitric acid | -1.263
CC(=O)Oc1ccc2cc(Br)oc2c1 + O -> CC(=O)O + Oc1ccc2cc(Br)oc2c1: hydrolysis of the C(=O)-O bond | -0.087
CC(=O)Oc1ccc2cc(Br)oc2c1 + C -> CC + O=COc1ccc2cc(Br)oc2c1: exchange of groups with methane | 0.445
c1ccc(Cc2ccc[nH]2)cc1 + C -> Cc1ccc[nH]1 + Cc1ccccc1: exchange of groups with methane | 0.137
c1ccc(Cc2ccc[nH]2)cc1 + ClCl -> ClC(c1ccccc1)c1ccc[nH]1 + Cl: chlorination of a saturated carbon | -1.257
c1ccc(Cc2ccc[nH]2)cc1 + ClCl -> Clc1ccc(Cc2ccccc2)[nH]1 + Cl: chlorination of the aromatic ring | -1.185
c1ccc(Cc2ccc[nH]2)cc1 + ClCl -> Clc1c[nH]c(Cc2ccccc2)c1 + Cl: chlorination of the aromatic ring | -1.194
c1ccc(Cc2ccc[nH]2)cc1 + O[N+](=O)[O-] -> O=[N+]([O-])c1c[nH]c(Cc2ccccc2)c1 + O: nitration of the aromatic ring with nitric acid | -1.376
c1ccc(Cc2ccc[nH]2)cc1 + O[N+](=O)[O-] -> O=[N+]([O-])c1ccc(Cc2ccccc2)[nH]1 + O: nitration of the aromatic ring with nitric acid | -1.393
ClCC(Oc1ccccc1)c1ccccc1 + O[N+](=O)[O-] -> O=[N+]([O-])c1ccc(C(CCl)Oc2ccccc2)cc1 + O: nitration of the aromatic ring with nitric acid | -1.298
ClCC(Oc1ccccc1)c1ccccc1 + ClCl -> ClCC(Oc1ccc(Cl)cc1)c1ccccc1 + Cl: chlorination of the aromatic ring | -1.260
ClCC(Oc1ccccc1)c1ccccc1 + C -> Cc1ccccc1 + ClCCOc1ccccc1: exchange of groups with methane | 0.252
ClCC(Oc1ccccc1)c1ccccc1 + ClCl -> ClC(Cl)C(Oc1ccccc1)c1ccccc1 + Cl: chlorination of a saturated carbon | -1.085
ClCC(Oc1ccccc1)c1ccccc1 + ClCl -> ClCC(Oc1ccccc1)c1cccc(Cl)c1 + Cl: chlorination of the aromatic ring | -1.264
ClCC(Oc1ccccc1)c1ccccc1 + ClCl -> ClCC(Cl)(Oc1ccccc1)c1ccccc1 + Cl: chlorination of a saturated carbon | -1.248
ClCC(Oc1ccccc1)c1ccccc1 + C -> CC(Oc1ccccc1)c1ccccc1 + CCl: exchange of groups with methane | 0.132
ClCC(Oc1ccccc1)c1ccccc1 -> C=C(Oc1ccccc1)c1ccccc1 + Cl: loss of hydrogen chloride | 0.467
CS(=O)(=O)NC(=S)Nc1ccc(C(F)(F)F)cc1 + O[N+](=O)[O-] -> CS(=O)(=O)NC(=S)Nc1ccc(C(F)(F)F)c([N+](=O)[O-])c1 + O: nitration of the aromatic ring with nitric acid | -0.915
CS(=O)(=O)NC(=S)Nc1ccc(C(F)(F)F)cc1 + O[N+](=O)[O-] -> CS(=O)(=O)NC(=S)Nc1ccc(C(F)(F)F)cc1[N+](=O)[O-] + O: nitration of the aromatic ring with nitric acid | -1.121
CS(=O)(=O)NC(=S)Nc1ccc(C(F)(F)F)cc1 + ClCl -> O=S(=O)(CCl)NC(=S)Nc1ccc(C(F)(F)F)cc1 + Cl: chlorination of a saturated carbon | -0.948
CS(=O)(=O)NC(=S)Nc1ccc(C(F)(F)F)cc1 + ClCl -> CS(=O)(=O)NC(=S)Nc1ccc(C(F)(F)F)c(Cl)c1 + Cl: chlorination of the aromatic ring | -1.112
CS(=O)(=O)NC(=S)Nc1ccc(C(F)(F)F)cc1 + ClCl -> CS(=O)(=O)NC(=S)Nc1ccc(C(F)(F)F)cc1Cl + Cl: chlorination of the aromatic ring | -1.228
CS(=O)(=O)NC(=S)Nc1ccc(C(F)(F)F)cc1 + C -> Cc1ccc(NC(=S)NS(C)(=O)=O)cc1 + FC(F)F: exchange of groups with methane | 0.218
FC(Cl)c1ccccc1 + ClCl -> FC(Cl)c1cccc(Cl)c1 + Cl: chlorination of the aromatic ring | -1.255
FC(Cl)c1ccccc1 + O[N+](=O)[O-] -> O=[N+]([O-])c1ccc(C(F)Cl)cc1 + O: nitration of the aromatic ring with nitric acid | -1.274
FC(Cl)c1ccccc1 + ClCl -> FC(Cl)c1ccccc1Cl + Cl: chlorination of the aromatic ring | -1.248
FC(Cl)c1ccccc1 + C -> Cc1ccccc1 + FCCl: exchange of groups with methane | 0.231
FC(Cl)c1ccccc1 + ClCl -> FC(Cl)(Cl)c1ccccc1 + Cl: chlorination of a saturated carbon | -1.151
FC(Cl)c1ccccc1 + O[N+](=O)[O-] -> O=[N+]([O-])c1cccc(C(F)Cl)c1 + O: nitration of the aromatic ring with nitric acid | -1.277
FC(Cl)c1ccccc1 + O -> OC(F)c1ccccc1 + Cl: exchange of chlorine for hydroxyl | -0.125
CC(C)(C)CC(=O)c1cccc(N)c1 + O -> CC(C)(C)CC(O)(O)c1cccc(N)c1: hydration of the carbonyl group | -0.039
CC(C)(C)CC(=O)c1cccc(N)c1 + C -> CCC(C)(C)C + Nc1cccc(C=O)c1: exchange of groups with methane | 0.349
CC(C)(C)CC(=O)c1cccc(N)c1 + NO -> CC(C)(C)CC(=NO)c1cccc(N)c1 + O: oxime formation | -0.445
CC(C)(C)CC(=O)c1cccc(N)c1 + ClCl -> CC(C)(C)CC(=O)c1cc(N)ccc1Cl + Cl: chlorination of the aromatic ring | -1.091
CC(C)(C)CC(=O)c1cccc(N)c1 + ClCl -> CC(C)(CCl)CC(=O)c1cccc(N)c1 + Cl: chlorination of a saturated carbon | -1.296
CC(C)(C)CC(=O)c1cccc(N)c1 + C#N -> CC(C)(C)CC(O)(C#N)c1cccc(N)c1: addition of hydrogen cyanide to the carbonyl group | -0.288
CC(C)(C)CC(=O)c1cccc(N)c1 + O[N+](=O)[O-] -> CC(C)(C)CC(=O)c1cc(N)ccc1[N+](=O)[O-] + O: nitration of the aromatic ring with nitric acid | -1.176
CC(C)(C)CC(=O)c1cccc(N)c1 + ClCl -> CC(C)(C)CC(=O)c1ccc(Cl)c(N)c1 + Cl: chlorination of the aromatic ring | -1.322
CC(=O)NCN=CCBr + O -> CC(=O)O + NCN=CCBr: hydrolysis of the C(=O)-N bond | 0.194
CC(=O)NCN=CCBr + [H][H] -> CC(=O)NCNCCBr: hydrogenation of the C=N bond | -1.031
CC(=O)NCN=CCBr + Cl -> CC(=O)NCN=CCCl + Br: exchange of bromine for chlorine | 0.119
CC(=O)NCN=CCBr + ClCl -> CC(=O)NC(Cl)N=CCBr + Cl: chlorination of a saturated carbon | -1.292
CC(=O)NCN=CCBr + C -> C=NCNC(C)=O + CCBr: exchange of groups with methane | 0.294
CC(=O)NCN=CCBr + N -> CC(=O)NCN=CCN + Br: exchange of bromine for amino | 0.202
CC(=O)NCN=CCBr + ClCl -> O=C(CCl)NCN=CCBr + Cl: chlorination of a saturated carbon | -1.133
CC(=O)NCN=CCBr + C -> CBr + CC=NCNC(C)=O: exchange of groups with methane | 0.094
O=CCCC(Cl)CC(=O)O + [H][H] -> O=C(O)CC(Cl)CCCO: hydrogenation of the C=O bond | -0.753
O=CCCC(Cl)CC(=O)O + O -> O=CCCC(O)CC(=O)O + Cl: exchange of chlorine for hydroxyl | 0.136
O=CCCC(Cl)CC(=O)O + NO -> O=C(O)CC(Cl)CCC=NO + O: oxime formation | -0.506
O=CCCC(Cl)CC(=O)O + ClCl -> O=CC(Cl)CC(Cl)CC(=O)O + Cl: chlorination of a saturated carbon | -1.203
O=CCCC(Cl)CC(=O)O + CN -> CN=CCCC(Cl)CC(=O)O + O: imine formation with methylamine | -0.196
O=CCCC(Cl)CC(=O)O -> CC(Cl)CCC=O + O=C=O: loss of carbon dioxide | -0.364
O=CCCC(Cl)CC(=O)O + C#N -> N#CC(O)CCC(Cl)CC(=O)O: addition of hydrogen cyanide to the carbonyl group | -0.607
O=CCCC(Cl)CC(=O)O + CO -> COC(=O)CC(Cl)CCC=O + O: esterification with methanol | -0.203